**Computed reaction enthalpies from bond strengths (isolated molecules, 298.15 K, bond dissociation enthalpies in kcal/mol, ±0.5 kcal/mol)**

CCc1cncs1 + chloromethane, CCl -> CCCc1cncs1 + hydrogen chloride, Cl: ΔH -7.8 kcal/mol
  broken: C-H in CCc1cncs1 101.8, C-Cl in chloromethane, CCl 83.6
  formed: C-C in CCCc1cncs1 90.2, H-Cl in hydrogen chloride, Cl 103.0

CN(C)c1cncs1 + chlorine, ClCl -> hydrogen chloride, Cl + CN(C)c1cnc(Cl)s1: ΔH -27.2 kcal/mol
  broken: H-C in CN(C)c1cncs1 110.5, Cl-Cl in chlorine, ClCl 57.8
  formed: H-Cl in hydrogen chloride, Cl 103.0, C-Cl in CN(C)c1cnc(Cl)s1 92.5